Calculated positions (Å), relaxed positions (Å), forces (eV/Å, ±0.009) and work on the way back, half of force times distance (eV), a distorted molecule. Atoms in the order of the SMILES, hydrogens last

N[C@H]1CCC=C[C@@H]1OC(F)(F)F

22
positions, relaxed positions, forces, work
N -2.08 0.19 -0.69 -2.08 0.19 -0.70 -2.43 -1.33 1.33 -0.01
C -1.00 0.22 0.24 -0.96 0.26 0.22 2.73 3.14 -0.20 0.12
C -1.02 -0.83 1.34 -1.10 -0.79 1.30 -6.88 3.15 -2.18 0.38
C -0.05 -0.63 2.29 0.03 -0.68 2.32 5.59 -2.41 3.85 0.34
C 1.38 -0.53 1.62 1.36 -0.51 1.65 -1.53 0.39 2.36 0.05
C 1.55 -0.13 0.38 1.50 -0.21 0.36 -3.21 -0.28 -0.35 0.09
C 0.37 0.04 -0.50 0.32 0.00 -0.55 -2.14 -1.81 -2.68 0.16
O 0.55 1.23 -1.41 0.56 1.17 -1.37 0.21 -0.82 1.06 0.05
C 1.03 0.98 -2.62 1.00 0.94 -2.61 -1.02 -1.24 -0.95 0.04
F 2.14 0.18 -2.63 2.10 0.17 -2.64 -1.02 0.68 -0.06 0.02
F 0.04 0.28 -3.38 0.09 0.31 -3.37 1.95 1.23 0.86 0.07
F 1.32 2.12 -3.22 1.28 2.09 -3.18 -0.27 -0.80 0.10 0.02
H -2.99 0.37 -0.21 -2.94 0.40 -0.22 1.49 -0.32 -0.74 0.04
H -2.03 0.79 -1.48 -1.98 0.88 -1.43 0.54 0.68 -0.53 0.03
H -0.87 1.29 0.67 -0.84 1.24 0.69 -0.26 -1.51 -0.04 0.03
H -2.08 -0.65 1.82 -2.07 -0.68 1.79 1.70 -0.90 -0.83 0.03
H -1.04 -1.72 0.80 -1.09 -1.78 0.83 0.10 -2.23 -0.46 0.06
H -0.17 0.16 3.02 -0.14 0.17 2.99 -0.23 0.39 -0.34 0.00
H -0.06 -1.59 2.96 0.06 -1.57 2.96 0.43 1.62 -0.97 0.04
H 2.24 -0.63 2.25 2.25 -0.64 2.25 0.38 -0.38 0.36 0.00
H 2.43 -0.11 -0.11 2.48 -0.10 -0.09 3.11 0.30 -1.18 0.07
H 0.18 -0.94 -1.22 0.16 -0.86 -1.21 0.75 2.44 1.60 0.10

Sum of the work: 1.74 eV. Energy above the relaxed shape: 1.81 eV